## Enthalpies of isomers (calculated, gas phase, 298.15 K)

### C11H12O2 (±2 kJ/mol)

{"isomer": "CC(=O)Cc1ccc(C(C)=O)cc1", "enthalpy_above_the_lowest_of_these_kj_per_mol": 0.0}
{"isomer": "O=CCC(=O)CCc1ccccc1", "enthalpy_above_the_lowest_of_these_kj_per_mol": 47.7}
{"isomer": "CC(=O)[C@@H](O)/C=C/c1ccccc1", "enthalpy_above_the_lowest_of_these_kj_per_mol": 64.1}
{"isomer": "C=CCC(=O)c1cccc(CO)c1", "enthalpy_above_the_lowest_of_these_kj_per_mol": 94.3}
{"isomer": "Cc1ccc(CC(=O)[C@@H]2CO2)cc1", "enthalpy_above_the_lowest_of_these_kj_per_mol": 134.0}
{"isomer": "O=CCOc1cccc(C2CC2)c1", "enthalpy_above_the_lowest_of_these_kj_per_mol": 171.8}
{"isomer": "O=C[C@@H](/C=C/c1ccco1)C1CC1", "enthalpy_above_the_lowest_of_these_kj_per_mol": 237.7}
{"isomer": "OCC[C@@H]1C=C1Oc1ccccc1", "enthalpy_above_the_lowest_of_these_kj_per_mol": 316.9}

### C12H13F (±1 kJ/mol)

{"isomer": "F/C=C\\[C@@H]1C[C@H]1Cc1ccccc1", "enthalpy_above_the_lowest_of_these_kj_per_mol": 0.0}
{"isomer": "F/C=C\\[C@@H]1C[C@@H]1Cc1ccccc1", "enthalpy_above_the_lowest_of_these_kj_per_mol": 4.3}
{"isomer": "F/C=C/[C@@H]1C[C@H]1Cc1ccccc1", "enthalpy_above_the_lowest_of_these_kj_per_mol": 5.2}
{"isomer": "F/C=C/[C@@H]1C[C@@H]1Cc1ccccc1", "enthalpy_above_the_lowest_of_these_kj_per_mol": 6.9}

### C11H19NO2S (±1 kJ/mol)

{"isomer": "COC(=O)[C@@H]1CCS[C@@H]2C[C@@H](N)CC[C@H]21", "enthalpy_above_the_lowest_of_these_kj_per_mol": 0.0}
{"isomer": "COC(=O)[C@@H]1CCS[C@@H]2C[C@@H](N)CC[C@@H]21", "enthalpy_above_the_lowest_of_these_kj_per_mol": 5.2}
{"isomer": "COC(=O)[C@@H]1CCS[C@H]2C[C@@H](N)CC[C@@H]21", "enthalpy_above_the_lowest_of_these_kj_per_mol": 9.1}
{"isomer": "COC(=O)[C@@H]1CCS[C@H]2C[C@@H](N)CC[C@H]21", "enthalpy_above_the_lowest_of_these_kj_per_mol": 31.6}